Geometry and vibrations (computed, isolated molecules, Å, at the energy minimum):

FC(F)(F)c1cc(C2CC2)n[nH]1, C7H7F3N2

Vibrational wavenumbers, cm⁻¹: 10, 25, 103, 117, 187, 207, 294, 366, 401, 437, 479, 511, 571, 593, 658, 716, 720, 757, 799, 823, 836, 910, 928, 998, 1003, 1058, 1086, 1088, 1110, 1130, 1176, 1199, 1206, 1212, 1233, 1240, 1330, 1373, 1450, 1468, 1495, 1514, 1547, 1628, 3149, 3152, 3185, 3240, 3254, 3276, 3675
Zero-point energy: 87.1 kcal/mol
Entropy at 298.15 K (vibrations below 60 cm^-1 counted as 60): 424.7 J/(mol K)
Rotational constants (GHz): 2.828, 0.446, 0.426

19
FC(F)(F)c1cc(C2CC2)n[nH]1
N 0.979 0.526 -0.355
F -2.556 2.524 1.669
C -1.060 0.266 0.594
C 0.039 -1.712 -0.662
C -0.624 1.548 0.823
H 2.192 -1.915 -0.226
F -0.759 2.761 2.827
C -0.019 -0.333 -0.148
H -0.856 -2.290 -0.484
H -1.990 -0.170 0.912
C -1.237 2.669 1.580
N 0.592 1.659 0.249
F -0.984 3.846 0.987
C 1.349 -2.459 -0.625
H 1.177 2.474 0.199
H 0.379 -2.734 -2.605
C 0.793 -1.997 -1.935
H 1.269 -1.148 -2.402
H 1.316 -3.513 -0.397

C=C(C)COC(=O)OC[N+](=O)[O-], C6H9NO5

Vibrational wavenumbers, cm⁻¹: 39, 48, 55, 60, 95, 109, 175, 264, 287, 319, 340, 370, 408, 428, 530, 571, 642, 686, 710, 731, 800, 860, 915, 921, 933, 976, 1017, 1027, 1074, 1100, 1117, 1216, 1273, 1300, 1311, 1331, 1388, 1415, 1418, 1430, 1457, 1476, 1487, 1491, 1503, 1641, 1720, 1832, 3030, 3065, 3089, 3117, 3126, 3137, 3158, 3208, 3248
Zero-point energy: 100.7 kcal/mol
Entropy at 298.15 K (vibrations below 60 cm^-1 counted as 60): 467.6 J/(mol K)
Rotational constants (GHz): 2.014, 0.507, 0.451

21
C=C(C)COC(=O)OC[N+](=O)[O-]
O -3.116 -0.653 3.236
H 0.985 1.076 -2.380
C 1.614 -0.453 -1.022
N -2.579 -0.585 2.144
O -2.285 0.670 0.135
O -0.543 0.701 -1.131
H 3.351 -0.006 -2.206
C 0.873 0.814 -1.329
H -2.414 1.486 2.033
H -3.911 0.789 1.308
H 1.587 -2.458 -0.417
H 1.256 1.633 -0.719
C 1.008 -1.571 -0.630
H 3.586 -1.287 -1.013
C -0.946 0.895 0.110
C -2.836 0.709 1.403
C 3.098 -0.333 -1.196
O -1.882 -1.429 1.622
H 3.510 0.403 -0.504
O -0.294 1.230 1.057
H -0.062 -1.632 -0.501

OC[C@H]1CC[C@H](c2ccccc2)C1, C12H16O

Vibrational wavenumbers, cm⁻¹: 18, 47, 82, 132, 140, 209, 256, 278, 299, 311, 411, 415, 447, 507, 533, 621, 627, 658, 712, 767, 794, 834, 858, 880, 900, 924, 939, 976, 980, 987, 1004, 1019, 1021, 1044, 1051, 1086, 1097, 1110, 1127, 1169, 1173, 1195, 1200, 1230, 1250, 1266, 1287, 1304, 1312, 1329, 1340, 1344, 1352, 1370, 1388, 1401, 1427, 1488, 1492, 1497, 1508, 1516, 1534, 1632, 1654, 2985, 3004, 3020, 3041, 3047, 3057, 3095, 3096, 3099, 3104, 3168, 3169, 3185, 3194, 3207, 3839
Zero-point energy: 160.2 kcal/mol
Entropy at 298.15 K (vibrations below 60 cm^-1 counted as 60): 450.2 J/(mol K)
Rotational constants (GHz): 2.518, 0.340, 0.336

29
OC[C@H]1CC[C@H](c2ccccc2)C1
H 0.183 2.470 3.711
H 1.044 2.571 -1.147
H -0.577 -3.911 -2.387
H -2.733 -2.200 -1.835
C -0.959 -2.005 -0.630
C 0.273 0.109 -0.315
O -1.513 -3.733 -2.275
C 0.854 2.548 -0.081
H 2.219 -0.892 -0.121
C -1.660 -2.366 -1.926
C 0.443 1.355 0.511
H 0.913 4.577 2.634
C 0.373 2.497 2.647
H 1.064 -1.252 1.162
C 0.784 3.682 2.043
H 0.511 0.359 -1.353
C 1.165 -1.069 0.090
C 1.024 3.704 0.675
C 0.205 1.347 1.887
H -1.555 -0.402 0.724
H 0.900 -2.152 -1.743
H 0.870 -3.205 -0.329
C 0.567 -2.227 -0.702
H -0.115 0.433 2.373
C -1.136 -0.510 -0.277
H 1.345 4.618 0.196
H -1.379 -2.629 0.160
H -1.816 -0.000 -0.962
H -1.290 -1.717 -2.730